Bonds broken and formed (calculated, isolated molecules, 298.15 K, bond dissociation enthalpies in kcal/mol, ±0.5 kcal/mol):

COC1CC(Cc2ccccc2)CCC1=O + hydrogen chloride, Cl → chloromethane, CCl + O=C1CCC(Cc2ccccc2)CC1O
Broken: C-O in COC1CC(Cc2ccccc2)CCC1=O 82.3, Cl-H in hydrogen chloride, Cl 103.0
Formed: C-Cl in chloromethane, CCl 83.6, O-H in O=C1CCC(Cc2ccccc2)CC1O 107.8
ΔH = 185.3 - 191.4 = -6.1 kcal/mol

C=CC1COO1 + hydrogen chloride, Cl → ClC1COO1 + ethylene, C=C
Broken: C-C in C=CC1COO1 99.3, Cl-H in hydrogen chloride, Cl 103.0
Formed: C-Cl in ClC1COO1 82.6, C-H in ethylene, C=C 110.5
ΔH = 202.3 - 193.1 = 9.2 kcal/mol